Reaction energies, computed (gas phase, 298.15 K, ±0.4 to 0.9 kcal/mol)

{"reaction": "CC(O)(O)c1coc(CN)n1 = CC(=O)c1coc(CN)n1 + O", "heat_of_reaction_kcal_per_mol": 2.6, "delta_g_kcal_per_mol": -9.3}
{"reaction": "CC(=NO)c1coc(CN)n1 + O = CC(=O)c1coc(CN)n1 + NO", "heat_of_reaction_kcal_per_mol": 11.9, "delta_g_kcal_per_mol": 9.7}
{"reaction": "CS(=O)c1coc(C(=O)O)n1 + O = CSc1coc(C(=O)O)n1 + OO", "heat_of_reaction_kcal_per_mol": 48.1, "delta_g_kcal_per_mol": 46.8}
{"reaction": "COC(=O)c1nc(SC)co1 + O = CSc1coc(C(=O)O)n1 + CO", "heat_of_reaction_kcal_per_mol": 4.9, "delta_g_kcal_per_mol": 4.2}
{"reaction": "Nc1cccc(NC[N+](=O)[O-])c1[N+](=O)[O-] + O = Nc1cccc(NC[N+](=O)[O-])c1 + O[N+](=O)[O-]", "heat_of_reaction_kcal_per_mol": 30.5, "delta_g_kcal_per_mol": 28.5}
{"reaction": "Nc1cccc(NC[N+](=O)[O-])c1Cl + Cl = Nc1cccc(NC[N+](=O)[O-])c1 + ClCl", "heat_of_reaction_kcal_per_mol": 30.6, "delta_g_kcal_per_mol": 29.8}
{"reaction": "CP(C)(=O)c1cc(Cl)cc(-c2ccncc2)c1 + Cl = CP(C)(=O)c1cccc(-c2ccncc2)c1 + ClCl", "heat_of_reaction_kcal_per_mol": 29.0, "delta_g_kcal_per_mol": 28.5}
{"reaction": "CP(=O)(CCl)c1cccc(-c2ccncc2)c1 + Cl = CP(C)(=O)c1cccc(-c2ccncc2)c1 + ClCl", "heat_of_reaction_kcal_per_mol": 24.5, "delta_g_kcal_per_mol": 23.7}
{"reaction": "OC(Cl)CN1CC1 + Cl = OCCN1CC1 + ClCl", "heat_of_reaction_kcal_per_mol": 34.7, "delta_g_kcal_per_mol": 33.8}
{"reaction": "O=CCN1CC1 + [H][H] = OCCN1CC1", "heat_of_reaction_kcal_per_mol": -20.4, "delta_g_kcal_per_mol": -10.9}
{"reaction": "COc1c(C)coc1Cl + Cl = COc1cocc1C + ClCl", "heat_of_reaction_kcal_per_mol": 24.0, "delta_g_kcal_per_mol": 24.2}
{"reaction": "Cc1cocc1OCCl + Cl = COc1cocc1C + ClCl", "heat_of_reaction_kcal_per_mol": 30.0, "delta_g_kcal_per_mol": 29.4}